# Reaction enthalpies from bond strengths, calculated (isolated molecules, 298.15 K, bond dissociation enthalpies in kJ/mol, ±1.9 kJ/mol)

Sc1cscn1 + chlorine, ClCl → hydrogen chloride, Cl + Sc1ncsc1Cl; broken H-C in Sc1cscn1 500, Cl-Cl in chlorine, ClCl 242; formed H-Cl in hydrogen chloride, Cl 431, C-Cl in Sc1ncsc1Cl 414; ΔH 742 - 845 = -103 kJ/mol